A relaxed molecule: computed positions (Å); atoms in no particular order

atom,x (Å),y (Å),z (Å)
C1,1.894,1.310,-2.371
C2,-1.433,0.902,1.609
H3,0.044,0.067,-1.960
H4,-3.276,-0.162,0.387
O5,-2.162,1.039,-0.653
H6,0.528,-1.260,2.613
C7,1.113,1.243,-0.353
C8,-0.994,-1.509,1.101
H9,-2.136,1.577,2.103
H10,-2.240,-2.059,-0.562
O11,-3.272,-0.641,1.228
C12,-1.283,-2.181,-0.078
C13,1.142,-2.601,1.060
C14,2.310,1.954,-1.029
C15,-0.108,2.157,-0.223
H16,2.687,0.910,-2.996
C17,1.037,0.297,-1.578
H18,1.280,1.979,-2.971
H19,0.088,2.918,0.537
H20,1.569,-0.634,-1.392
C21,0.252,-1.739,1.682
H22,-0.314,2.646,-1.175
H23,1.324,0.761,0.602
H24,-2.030,-0.772,2.798
H25,2.335,3.042,-0.971
C26,-1.315,1.352,0.166
C27,-1.965,-0.533,1.736
H28,3.258,1.557,-0.671
H29,-0.528,-3.559,-1.544
H30,2.114,-2.790,1.499
C31,-0.321,-3.028,-0.623
N32,0.879,-3.243,-0.083
H33,-0.472,0.999,2.112

Bonds of each atom but hydrogen, with their lengths:
C1: C14 1.546, H16 1.086, C17 1.546, H18 1.088
C2: H9 1.093, C26 1.516, C27 1.536, H33 1.089
O5: C26 1.219
C7: C14 1.548, C15 1.531, C17 1.550, H23 1.090
C8: C12 1.387, C21 1.394, C27 1.516
O11: H4 0.968, C27 1.406
C12: C8 1.387, H10 1.079, C31 1.393
C13: C21 1.386, H30 1.083, N32 1.337
C14: C1 1.546, C7 1.548, H25 1.090, H28 1.088
C15: C7 1.531, H19 1.093, H22 1.090, C26 1.502
C17: C1 1.546, H3 1.089, C7 1.550, H20 1.088
C21: H6 1.083, C8 1.394, C13 1.386
C26: C2 1.516, O5 1.219, C15 1.502
C27: C2 1.536, C8 1.516, O11 1.406, H24 1.090
C31: C12 1.393, H29 1.083, N32 1.333
N32: C13 1.337, C31 1.333

Double bond: O5=C26
Aromatic bonds: C8:C12, C8:C21, C12:C31, C13:C21, C13:N32, C31:N32

SMILES: O=C(CC1CCC1)C[C@@H](O)c1ccncc1

Atoms in the order of the SMILES: O5, C26, C15, C7, C14, C1, C17, C2, C27, O11, C8, C12, C31, N32, C13, C21